A molecule relaxed and distorted: computed positions (Å); atoms in the order of the SMILES, hydrogens last

ClC1=C[C@@H](Oc2ccccc2)C1:

Relaxed:
atom x y z
Cl1 1.624 -4.080 -2.515
C2 0.702 -2.903 -1.693
C3 -0.393 -2.967 -0.929
C4 -0.454 -1.466 -0.803
O5 -0.344 -1.040 0.535
C6 -0.281 0.304 0.759
C7 -0.246 1.265 -0.247
C8 -0.175 2.614 0.100
C9 -0.137 3.006 1.429
C10 -0.171 2.034 2.428
C11 -0.242 0.691 2.099
C12 0.859 -1.407 -1.657
H13 -1.022 -3.761 -0.559
H14 -1.315 -0.996 -1.283
H15 -0.267 0.983 -1.288
H16 -0.147 3.358 -0.683
H17 -0.081 4.052 1.689
H18 -0.144 2.325 3.469
H19 -0.271 -0.076 2.859
H20 1.713 -1.043 -1.091
H21 0.790 -0.897 -2.617

0.404 eV higher:
atom x y z
Cl1 1.643 -4.093 -2.508
C2 0.683 -2.892 -1.674
C3 -0.361 -2.977 -0.941
C4 -0.425 -1.477 -0.811
O5 -0.347 -1.009 0.532
C6 -0.262 0.296 0.774
C7 -0.214 1.279 -0.261
C8 -0.174 2.619 0.097
C9 -0.151 3.036 1.449
C10 -0.178 2.010 2.462
C11 -0.222 0.700 2.148
C12 0.880 -1.391 -1.686
H13 -1.025 -3.783 -0.598
H14 -1.282 -0.969 -1.289
H15 -0.278 0.994 -1.300
H16 -0.167 3.358 -0.691
H17 -0.077 4.074 1.699
H18 -0.131 2.287 3.481
H19 -0.262 -0.098 2.868
H20 1.751 -1.033 -1.097
H21 0.762 -0.913 -2.622